## Reaction energies (computed, isolated molecules, 298.15 K, from a machine-learned potential, ±3 kJ/mol)

| reaction | type | ΔH (kJ/mol) |
| --- | --- | --- |
| COC(=O)CC=NCC(=O)OC + O = CO + COC(=O)CN=CCC(=O)O | hydrolysis of the C(=O)-O bond | 18.5 |
| COC(=O)CC=NCC(=O)OC + C = CCN=CCC(=O)OC + COC=O | exchange of groups with methane | 26.7 |
| COC(=O)CC=NCC(=O)OC + ClCl = COC(=O)CN=CC(Cl)C(=O)OC + Cl | chlorination of a saturated carbon | -99.6 |
| COC(=O)CC=NCC(=O)OC + C = CC=NCC(=O)OC + COC(C)=O | exchange of groups with methane | 4.3 |
| COC(=O)CC=NCC(=O)OC + ClCl = COC(=O)CN=CCC(=O)OCCl + Cl | chlorination of a saturated carbon | -110.3 |
| COC(=O)CC=NCC(=O)OC + [H][H] = COC(=O)CCNCC(=O)OC | hydrogenation of the C=N bond | -99.5 |
| COC(=O)CC=NCC(=O)OC + O = CO + COC(=O)CC=NCC(=O)O | hydrolysis of the C(=O)-O bond | 17.7 |
| COC(=O)CC=NCC(C)(C)C + O = CC(C)(C)CN=CCC(=O)O + CO | hydrolysis of the C(=O)-O bond | 14.8 |
| COC(=O)CC=NCC(C)(C)C + ClCl = COC(=O)C(Cl)C=NCC(C)(C)C + Cl | chlorination of a saturated carbon | -104.0 |
| COC(=O)CC=NCC(C)(C)C + [H][H] = COC(=O)CCNCC(C)(C)C | hydrogenation of the C=N bond | -89.1 |
| COC(=O)CC=NCC(C)(C)C + ClCl = COC(=O)CC=NC(Cl)C(C)(C)C + Cl | chlorination of a saturated carbon | -133.8 |
| COC(=O)CC=NCC(C)(C)C + C = CC + COC(=O)CC=NCC(C)C | exchange of groups with methane | 23.2 |
| COC(=O)CC=NCC(C)C + ClCl = COC(=O)C(Cl)C=NCC(C)C + Cl | chlorination of a saturated carbon | -105.1 |
| COC(=O)CC=NCC(C)C + O = CC(C)CN=CCC(=O)O + CO | hydrolysis of the C(=O)-O bond | 14.0 |
| COC(=O)CC=NCC(C)C + [H][H] = COC(=O)CCNCC(C)C | hydrogenation of the C=N bond | -88.1 |
| COC(=O)CC=NCC(C)C + ClCl = COC(=O)CC=NCC(C)CCl + Cl | chlorination of a saturated carbon | -125.1 |
| COC(=O)CC=NCC(C)C + C = CC=NCC(C)C + COC(C)=O | exchange of groups with methane | 3.7 |
| COC(=O)CC=NCC=O + [H][H] = COC(=O)CCNCC=O | hydrogenation of the C=N bond | -96.0 |
| COC(=O)CC=NCC=O + [H][H] = COC(=O)CC=NCCO | hydrogenation of the C=O bond | -83.8 |
| COC(=O)CC=NCC=O + ClCl = COC(=O)CC=NC(Cl)C=O + Cl | chlorination of a saturated carbon | -116.8 |
| COC(=O)CC=NCC=O + NO = COC(=O)CC=NCC=NO + O | oxime formation | -55.8 |
| COC(=O)CC=NCC=O + CO = COC(=O)CC=NCC(O)OC | addition of methanol to the carbonyl group | -61.5 |
| COC(=O)CC=NCC=O + ClCl = COC(=O)C(Cl)C=NCC=O + Cl | chlorination of a saturated carbon | -101.4 |
| COC(=O)CC=NCC=O + CN = CN=CCN=CCC(=O)OC + O | imine formation with methylamine | -22.9 |
| COC(=O)CC=NCC=O + O = COC(=O)CC=NCC(O)O | hydration of the carbonyl group | -39.8 |
| COC(=O)CC=NCCO + ClCl = COC(=O)C(Cl)C=NCCO + Cl | chlorination of a saturated carbon | -102.2 |
| COC(=O)CC=NCCO + O = CO + O=C(O)CC=NCCO | hydrolysis of the C(=O)-O bond | 20.3 |
| COC(=O)CC=NCCO + ClCl = O=C(CC=NCCO)OCCl + Cl | chlorination of a saturated carbon | -117.1 |
| COC(=O)CC=NCCO + C = C=NCCO + CCC(=O)OC | exchange of groups with methane | 28.5 |
| COC(=O)CC=NCCO + [H][H] = COC(=O)CCNCCO | hydrogenation of the C=N bond | -94.0 |
| COC(=O)CC=NCCO = C=CN=CCC(=O)OC + O | loss of water | 28.2 |
| COC(=O)CC=NCCO = COC(=O)CC=NCC=O + [H][H] | loss of hydrogen from the alcohol | 83.8 |
| COC(=O)CC=NCCO + C = CCO + CN=CCC(=O)OC | exchange of groups with methane | 23.2 |
| COC(=O)CC=NCCl + ClCl = COC(=O)CC=NC(Cl)Cl + Cl | chlorination of a saturated carbon | -117.0 |
| COC(=O)CC=NCCl + O = COC(=O)CC=NCO + Cl | exchange of chlorine for hydroxyl | 9.3 |
| COC(=O)CC=NCCl + O = CO + O=C(O)CC=NCCl | hydrolysis of the C(=O)-O bond | 21.3 |
| COC(=O)CC=NCCl + [H][H] = COC(=O)CCNCCl | hydrogenation of the C=N bond | -112.6 |
| COC(=O)CC=NCCl + C = CC=NCCl + COC(C)=O | exchange of groups with methane | 3.0 |
| COC(=O)CC=NCCl + C = C=NCCl + CCC(=O)OC | exchange of groups with methane | 30.1 |
| COC(=O)CC=NCCl + ClCl = COC(=O)C(Cl)C=NCCl + Cl | chlorination of a saturated carbon | -100.1 |
| COC(=O)CC=NCF + [H][H] = COC(=O)CCNCF | hydrogenation of the C=N bond | -110.2 |
| COC(=O)CC=NCF + C = CCC=NCF + COC=O | exchange of groups with methane | 32.0 |
| COC(=O)CC=NCF + ClCl = COC(=O)CC=NC(F)Cl + Cl | chlorination of a saturated carbon | -120.3 |
| COC(=O)CC=NCF + O = CO + O=C(O)CC=NCF | hydrolysis of the C(=O)-O bond | 21.5 |
| COC(=O)CC=NCF + C = CC=NCF + COC(C)=O | exchange of groups with methane | 1.9 |
| COC(=O)CC=NCF + ClCl = COC(=O)C(Cl)C=NCF + Cl | chlorination of a saturated carbon | -101.8 |
| COC(=O)CC=NCN + ClCl = COC(=O)CC=NC(N)Cl + Cl | chlorination of a saturated carbon | -139.8 |
| COC(=O)CC=NCN + C = CC=NCN + COC(C)=O | exchange of groups with methane | 4.4 |
| COC(=O)CC=NCN + O = CO + NCN=CCC(=O)O | hydrolysis of the C(=O)-O bond | 20.9 |
| COC(=O)CC=NCN + ClCl = COC(=O)C(Cl)C=NCN + Cl | chlorination of a saturated carbon | -102.9 |
| COC(=O)CC=NCN + [H][H] = COC(=O)CCNCN | hydrogenation of the C=N bond | -89.4 |
| COC(=O)CC=NCN + C = C=NCN + CCC(=O)OC | exchange of groups with methane | 28.8 |